Computed enthalpies of homolysis (gas phase, 298.15 K, machine-learned potential, ±1.9 kJ/mol)

**CC1CCC(N)C1**

bond: radicals formed | enthalpy of homolysis (kJ/mol)
- C-H: [CH2]C1CCC(N)C1 + [H] | 423.3
- N-H: CC1CCC([NH])C1 + [H] | 419.1
- C-H: CC1[CH]C(N)CC1 + [H] | 406.8
- C-H: CC1C[CH]C(N)C1 + [H] | 405.1
- C-H: CC1[CH]CC(N)C1 + [H] | 404.4
- C-H: C[C]1CCC(N)C1 + [H] | 396.6
- C-H: CC1CC[C](N)C1 + [H] | 375.9
- C-C: [CH3] + NC1C[CH]CC1 | 360.6
- C-N: CC1C[CH]CC1 + [NH2] | 348.5

**CC1CCC(O)C1**

- O-H: CC1CCC([O])C1 + [H] | 436.9
- C-H: [CH2]C1CCC(O)C1 + [H] | 423.7
- C-H: CC1[CH]C(O)CC1 + [H] | 408.2
- C-H: CC1C[CH]C(O)C1 + [H] | 406.0
- C-H: CC1[CH]CC(O)C1 + [H] | 405.9
- C-H: C[C]1CCC(O)C1 + [H] | 396.7
- C-H: CC1CC[C](O)C1 + [H] | 391.5
- C-O: CC1C[CH]CC1 + [OH] | 388.8
- C-C: [CH3] + OC1C[CH]CC1 | 362.1

**CC1CCC([N+](=O)[O-])C1**

- C-H: [CH2]C1CCC([N+](=O)[O-])C1 + [H] | 425.5
- C-H: CC1[CH]CC([N+](=O)[O-])C1 + [H] | 409.6
- C-H: CC1[CH]C([N+](=O)[O-])CC1 + [H] | 407.3
- C-H: CC1C[CH]C([N+](=O)[O-])C1 + [H] | 405.7
- C-H: C[C]1CCC([N+](=O)[O-])C1 + [H] | 398.3
- C-H: CC1CC[C]([N+](=O)[O-])C1 + [H] | 383.8
- C-C: [CH3] + O=[N+]([O-])C1C[CH]CC1 | 366.5
- C-N: CC1C[CH]CC1 + O=[N+][O-] | 254.3

**CCC1CCC(C)C1**

- C-H: [CH2]C1CCC(CC)C1 + [H] | 423.8
- C-H: [CH2]CC1CCC(C)C1 + [H] | 423.6
- C-H: C[CH]C1CCC(C)C1 + [H] | 412.6
- C-H: CCC1[CH]C(C)CC1 + [H] | 404.7
- C-H: CCC1C[CH]C(C)C1 + [H] | 403.3
- C-H: CCC1[CH]CC(C)C1 + [H] | 403.0
- C-H: CC[C]1CCC(C)C1 + [H] | 397.7
- C-H: CCC1CC[C](C)C1 + [H] | 395.3
- C-C: [CH3] + [CH2]C1CCC(C)C1 | 373.6
- C-C: CCC1C[CH]CC1 + [CH3] | 360.1
- C-C: [CH2]C + CC1C[CH]CC1 | 355.9